**Computed bond dissociation enthalpies of C#CN1CCC(OC(C)=O)CC1 (isolated molecules, 298.15 K, machine-learned potential, ±0.02 eV)**

bond: radicals formed, bond dissociation enthalpy (eV)
C-N: [C]#C + CC(=O)OC1CC[N]CC1, 4.994
C-O: C#CN1CC[CH]CC1 + CC([O])=O, 3.930
C-O: C#CN1CCC([O])CC1 + C[C]=O (acetyl radical), 4.385
C-C: C#CN1CCC(O[C]=O)CC1 + [CH3] (methyl radical), 4.082
C-H: [C]#CN1CCC(OC(C)=O)CC1 + [H] (hydrogen atom), 4.911
C-H: C#CN1[CH]CC(OC(C)=O)CC1 + [H] (hydrogen atom), 4.063
C-H: C#CN1C[CH]C(OC(C)=O)CC1 + [H] (hydrogen atom), 4.414
C-H: C#CN1CC[C](OC(C)=O)CC1 + [H] (hydrogen atom), 4.324
C-H: C#CN1CCC(OC([CH2])=O)CC1 + [H] (hydrogen atom), 4.273